## Calculated bonds broken and formed (gas phase, 298.15 K, bond dissociation enthalpies in kJ/mol, ±2 kJ/mol)

O=C(O)C(O)C(=O)Cc1ccc(F)cc1 + Cl → O=C(O)C(O)C(=O)Cc1ccc(Cl)cc1 + F: ΔH -15 kJ/mol
  broken: C-F in O=C(O)C(O)C(=O)Cc1ccc(F)cc1 529, Cl-H in Cl 431
  formed: C-Cl in O=C(O)C(O)C(=O)Cc1ccc(Cl)cc1 405, F-H in F 570

C#CCC=N + Cl → C#CCl + CC=N: ΔH 69 kJ/mol
  broken: C-C in C#CCC=N 478, Cl-H in Cl 431
  formed: C-Cl in C#CCl 459, C-H in CC=N 381